## Effects of one substituent, calculated (gas phase, 298.15 K, from a machine-learned potential, ±0.019 eV)

### Bond dissociation enthalpy

substituent	molecule	product	bond dissociation enthalpy (eV)
trimethylsilyl	CS(=O)C[Si](C)(C)C	[CH3] + C[Si](C)(C)C[S]=O	2.336
tert-butyl	CS(=O)CC(C)(C)C	[CH3] + CC(C)(C)C[S]=O	2.337
dimethylamino	CN(C)CS(C)=O	CN(C)C[S]=O + [CH3]	2.350
carboxymethyl	CS(=O)CCC(=O)O	[CH3] + O=[S]CCC(=O)O	2.350
acetoxy	CC(=O)OCS(C)=O	CC(=O)OC[S]=O + [CH3]	2.355
fluoromethyl	CS(=O)CCF	[CH3] + O=[S]CCF	2.369
cyanomethyl	CS(=O)CCC#N	[CH3] + N#CCC[S]=O	2.381
amino	CS(=O)CN	[CH3] + NC[S]=O	2.385
propynyl	CC#CCS(C)=O	CC#CC[S]=O + [CH3]	2.397
2-furyl	CS(=O)Cc1ccco1	[CH3] + O=[S]Cc1ccco1	2.410
4-(trifluoromethyl)phenyl	CS(=O)Cc1ccc(C(F)(F)F)cc1	[CH3] + O=[S]Cc1ccc(C(F)(F)F)cc1	2.410
hydroxymethyl	CS(=O)CCO	[CH3] + O=[S]CCO	2.411
4-nitrophenyl	CS(=O)Cc1ccc([N+](=O)[O-])cc1	[CH3] + O=[S]Cc1ccc([N+](=O)[O-])cc1	2.414
methoxycarbonyl	COC(=O)CS(C)=O	COC(=O)C[S]=O + [CH3]	2.415
mercapto	CS(=O)CS	[CH3] + O=[S]CS	2.433
cyano	CS(=O)CC#N	[CH3] + N#CC[S]=O	2.434
dihydroxyboryl	CS(=O)CB(O)O	[CH3] + O=[S]CB(O)O	2.455
hydroxy	CS(=O)CO	[CH3] + O=[S]CO	2.474
2-hydroxyethyl	CS(=O)CCCO	[CH3] + O=[S]CCCO	2.477
carboxy	CS(=O)CC(=O)O	[CH3] + O=[S]CC(=O)O	2.532

substituent	molecule	product	bond dissociation enthalpy (eV)
silyl	CP(C)CC(=N)[SiH3]	[CH2]P(C)C + N=[C][SiH3]	3.344
tert-butyl	CP(C)CC(=N)C(C)(C)C	[CH2]P(C)C + CC(C)(C)[C]=N	3.557
4-methylphenyl	Cc1ccc(C(=N)CP(C)C)cc1	Cc1ccc([C]=N)cc1 + [CH2]P(C)C	3.612
4-chlorophenyl	CP(C)CC(=N)c1ccc(Cl)cc1	[CH2]P(C)C + N=[C]c1ccc(Cl)cc1	3.617
4-cyanophenyl	CP(C)CC(=N)c1ccc(C#N)cc1	[CH2]P(C)C + N#Cc1ccc([C]=N)cc1	3.671
H	CP(C)CC=N	[CH2]P(C)C + [CH]=N	3.684
amino	CP(C)CC(=N)N	[CH2]P(C)C + N=[C]N	3.749
difluoromethyl	CP(C)CC(=N)C(F)F	[CH2]P(C)C + N=[C]C(F)F	3.803
chloro	CP(C)CC(=N)Cl	[CH2]P(C)C + N=[C]Cl	3.833

### Proton affinity

substituent	molecule	product	proton affinity (eV)
nitro	O=[N+]([O-])C1OCOO1	O=[N+]([O-])C1OC[OH+]O1	6.752
cyano	N#CC1OCOO1	N#CC1OC[OH+]O1	6.875
bromo	BrC1OCOO1	BrC1OC[OH+]O1	7.146
difluoromethyl	FC(F)C1OCOO1	FC(F)C1OC[OH+]O1	7.183
H	C1OCOO1	C1OC[OH+]O1	7.405
ethynyl	C#CC1OCOO1	C#CC1OC[OH+]O1	7.464
4-cyanophenyl	N#Cc1ccc(C2OCOO2)cc1	N#Cc1ccc(C2OC[OH+]O2)cc1	7.469
4-chlorophenyl	Clc1ccc(C2OCOO2)cc1	Clc1ccc(C2OC[OH+]O2)cc1	7.571
2-thienyl	c1csc(C2OCOO2)c1	c1csc(C2OC[OH+]O2)c1	7.593
chloromethyl	ClCC1OCOO1	ClCC1OC[OH+]O1	7.601
methyl	CC1OCOO1	CC1OC[OH+]O1	7.618
vinyl	C=CC1OCOO1	C=CC1OC[OH+]O1	7.647
silyl	[SiH3]C1OCOO1	[SiH3]C1OC[OH+]O1	7.678
isopropenyl	C=C(C)C1OCOO1	C=C(C)C1OC[OH+]O1	7.681
phenyl	c1ccc(C2OCOO2)cc1	c1ccc(C2OC[OH+]O2)cc1	7.698
phenoxy	c1ccc(OC2OCOO2)cc1	c1ccc(OC2OC[OH+]O2)cc1	7.743
cyclopropyl	C1OOC(C2CC2)O1	C1OC(C2CC2)O[OH+]1	7.748
propargyl	C#CCC1OCOO1	C#CCC1OC[OH+]O1	7.846
allyl	C=CCC1OCOO1	C=CCC1OC[OH+]O1	7.848
benzyl	c1ccc(CC2OCOO2)cc1	c1ccc(CC2OC[OH+]O2)cc1	8.039